Effects of one substituent (calculated, isolated molecules, 298.15 K, from a machine-learned potential, ±0.02 eV):

Bond dissociation enthalpy

{"substituent": "dimethylamino", "molecule": "CC(=O)Nc1nccc(N(C)C)n1", "product": "CC(=O)Nc1nc[c]c(N(C)C)n1 + [H]", "bond_dissociation_enthalpy_ev": 4.940}
{"substituent": "phenyl", "molecule": "CC(=O)Nc1nccc(-c2ccccc2)n1", "product": "CC(=O)Nc1nc[c]c(-c2ccccc2)n1 + [H]", "bond_dissociation_enthalpy_ev": 4.960}
{"substituent": "cyclopropyl", "molecule": "CC(=O)Nc1nccc(C2CC2)n1", "product": "CC(=O)Nc1nc[c]c(C2CC2)n1 + [H]", "bond_dissociation_enthalpy_ev": 5.018}
{"substituent": "H", "molecule": "CC(=O)Nc1ncccn1", "product": "CC(=O)Nc1nc[c]cn1 + [H]", "bond_dissociation_enthalpy_ev": 5.028}
{"substituent": "methylthio", "molecule": "CSc1ccnc(NC(C)=O)n1", "product": "CSc1[c]cnc(NC(C)=O)n1 + [H]", "bond_dissociation_enthalpy_ev": 5.042}
{"substituent": "bromo", "molecule": "CC(=O)Nc1nccc(Br)n1", "product": "CC(=O)Nc1nc[c]c(Br)n1 + [H]", "bond_dissociation_enthalpy_ev": 5.077}
{"substituent": "chloro", "molecule": "CC(=O)Nc1nccc(Cl)n1", "product": "CC(=O)Nc1nc[c]c(Cl)n1 + [H]", "bond_dissociation_enthalpy_ev": 5.087}
{"substituent": "cyano", "molecule": "CC(=O)Nc1nccc(C#N)n1", "product": "CC(=O)Nc1nc[c]c(C#N)n1 + [H]", "bond_dissociation_enthalpy_ev": 5.090}
{"substituent": "formyl", "molecule": "CC(=O)Nc1nccc(C=O)n1", "product": "CC(=O)Nc1nc[c]c(C=O)n1 + [H]", "bond_dissociation_enthalpy_ev": 5.108}
{"substituent": "carbamoyl", "molecule": "CC(=O)Nc1nccc(C(N)=O)n1", "product": "CC(=O)Nc1nc[c]c(C(N)=O)n1 + [H]", "bond_dissociation_enthalpy_ev": 5.128}
{"substituent": "nitro", "molecule": "CC(=O)Nc1nccc([N+](=O)[O-])n1", "product": "CC(=O)Nc1nc[c]c([N+](=O)[O-])n1 + [H]", "bond_dissociation_enthalpy_ev": 5.128}

Deprotonation enthalpy

{"substituent": "nitro", "molecule": "O=[N+]([O-])CNCS", "product": "O=[N+]([O-])[CH-]NCS", "deprotonation_enthalpy_ev": 15.230}
{"substituent": "formyl", "molecule": "O=CCNCS", "product": "O=C[CH-]NCS", "deprotonation_enthalpy_ev": 15.455}
{"substituent": "carboxy", "molecule": "O=C(O)CNCS", "product": "O=C(O)[CH-]NCS", "deprotonation_enthalpy_ev": 15.617}
{"substituent": "acetyl", "molecule": "CC(=O)CNCS", "product": "CC(=O)[CH-]NCS", "deprotonation_enthalpy_ev": 15.634}
{"substituent": "methylsulfonyl", "molecule": "CS(=O)(=O)CNCS", "product": "CS(=O)(=O)[CH-]NCS", "deprotonation_enthalpy_ev": 15.717}
{"substituent": "methoxycarbonyl", "molecule": "COC(=O)CNCS", "product": "COC(=O)[CH-]NCS", "deprotonation_enthalpy_ev": 15.726}
{"substituent": "cyano", "molecule": "N#CCNCS", "product": "N#C[CH-]NCS", "deprotonation_enthalpy_ev": 15.880}
{"substituent": "carbamoyl", "molecule": "NC(=O)CNCS", "product": "NC(=O)[CH-]NCS", "deprotonation_enthalpy_ev": 16.088}

{"substituent": "4-nitrophenyl", "molecule": "O=C(C[SiH3])Cc1ccc([N+](=O)[O-])cc1", "product": "O=C([CH-][SiH3])Cc1ccc([N+](=O)[O-])cc1", "deprotonation_enthalpy_ev": 14.799}
{"substituent": "acetamido", "molecule": "CC(=O)NCC(=O)C[SiH3]", "product": "CC(=O)NCC(=O)[CH-][SiH3]", "deprotonation_enthalpy_ev": 14.865}
{"substituent": "hydroxy", "molecule": "O=C(CO)C[SiH3]", "product": "O=C([CH-][SiH3])CO", "deprotonation_enthalpy_ev": 14.981}
{"substituent": "4-fluorophenyl", "molecule": "O=C(C[SiH3])Cc1ccc(F)cc1", "product": "O=C([CH-][SiH3])Cc1ccc(F)cc1", "deprotonation_enthalpy_ev": 15.075}
{"substituent": "oxiranyl", "molecule": "O=C(C[SiH3])CC1CO1", "product": "O=C([CH-][SiH3])CC1CO1", "deprotonation_enthalpy_ev": 15.103}
{"substituent": "phenyl", "molecule": "O=C(C[SiH3])Cc1ccccc1", "product": "O=C([CH-][SiH3])Cc1ccccc1", "deprotonation_enthalpy_ev": 15.183}
{"substituent": "4-methylphenyl", "molecule": "Cc1ccc(CC(=O)C[SiH3])cc1", "product": "Cc1ccc(CC(=O)[CH-][SiH3])cc1", "deprotonation_enthalpy_ev": 15.216}
{"substituent": "H", "molecule": "CC(=O)C[SiH3]", "product": "CC(=O)[CH-][SiH3]", "deprotonation_enthalpy_ev": 15.354}